Computed positions (Å) and forces (eV/Å, ±0.009), a distorted molecule. Atoms in the order of the SMILES, hydrogens last

## C#CC[C@H](C=C)C=O

Energy above the relaxed shape: 7.20 eV

atom x y z Fx Fy Fz
C1 2.72 1.34 0.17 -4.65 0.11 -1.21
C2 1.52 1.33 -0.19 3.26 0.66 1.12
C3 0.13 1.32 -0.56 -2.94 -0.61 -0.99
C4 -0.62 -0.08 0.14 -1.04 8.19 4.30
C5 0.01 -1.30 -0.10 -13.82 17.72 -15.66
C6 0.57 -2.11 0.37 10.41 -13.14 18.76
C7 -2.16 0.11 -0.17 0.53 -3.23 0.65
O8 -2.74 0.83 -0.93 0.78 0.78 0.03
H9 3.59 1.60 0.68 0.97 -0.08 0.21
H10 -0.58 2.39 -0.40 2.34 -3.30 0.10
H11 -0.03 1.13 -1.67 0.48 0.36 1.17
H12 -0.48 0.21 1.35 -0.67 -0.83 -2.60
H13 -0.29 -1.39 -1.16 0.84 -0.77 -0.56
H14 0.44 -1.93 1.88 0.99 -0.52 -3.60
H15 0.82 -3.00 0.18 2.23 -6.12 -1.69
H16 -2.75 -0.73 0.33 0.30 0.78 -0.03